## Calculated conformers (isolated molecules, atoms numbered as in the SMILES, hydrogens last, ±0.4 kJ/mol)

### COCC[C@@](O)(C#N)CCl

conformer	shape	relative energy (kJ/mol)
1	C1-O2-C3-C4 -175°; O2-C3-C4-C5 58°; C3-C4-C5-O6 -69°; C4-C5-O6-H18 41°; C4-C5-C9-Cl10 -64°; hydrogen bond O6-H···O2 1.88 Å	0.0
2	C1-O2-C3-C4 -175°; O2-C3-C4-C5 57°; C3-C4-C5-O6 -69°; C4-C5-O6-H18 40°; C4-C5-C9-Cl10 56°; hydrogen bond O6-H···O2 1.88 Å	3.7
3	C1-O2-C3-C4 179°; O2-C3-C4-C5 -66°; C3-C4-C5-O6 -168°; C4-C5-O6-H18 -170°; C4-C5-C9-Cl10 173°	7.8
4	C1-O2-C3-C4 -180°; O2-C3-C4-C5 -55°; C3-C4-C5-O6 70°; C4-C5-O6-H18 -41°; C4-C5-C9-Cl10 -56°; hydrogen bond O6-H···O2 1.89 Å	8.2
5	C1-O2-C3-C4 -174°; O2-C3-C4-C5 57°; C3-C4-C5-O6 -70°; C4-C5-O6-H18 44°; C4-C5-C9-Cl10 -179°; hydrogen bond O6-H···O2 1.89 Å	8.3

### c1cc(CCC[C@@H]2CCNCN2)c2ccnnc2c1

conformer	shape	relative energy (kJ/mol)
1	C2-C3-C4-C5 -101°; C3-C4-C5-C6 -171°; C4-C5-C6-C7 91°; C5-C6-C7-C8 65°; C6 on C7 equatorial	0.0
2	C2-C3-C4-C5 106°; C3-C4-C5-C6 -56°; C4-C5-C6-C7 -60°; C5-C6-C7-C8 -61°; C6 on C7 equatorial	1.3
3	C2-C3-C4-C5 98°; C3-C4-C5-C6 179°; C4-C5-C6-C7 172°; C5-C6-C7-C8 60°; C6 on C7 equatorial	2.7
4	C2-C3-C4-C5 11°; C3-C4-C5-C6 70°; C4-C5-C6-C7 179°; C5-C6-C7-C8 -177°; C6 on C7 equatorial	4.4
5	C2-C3-C4-C5 101°; C3-C4-C5-C6 179°; C4-C5-C6-C7 -62°; C5-C6-C7-C8 90°; C6 on C7 equatorial	4.5

### O=C(Oc1ncno1)c1ncc(C(F)(F)F)nn1

conformer	shape	relative energy (kJ/mol)
1	O1-C2-O3-C4 -1°; C2-O3-C4-N5 -94°; O1-C2-C9-N10 11°; C11-C12-C13-F14 121°	0.0
2	O1-C2-O3-C4 -1°; C2-O3-C4-N5 101°; O1-C2-C9-N10 169°; C11-C12-C13-F14 1°	1.3
3	O1-C2-O3-C4 147°; C2-O3-C4-N5 -26°; O1-C2-C9-N10 141°; C11-C12-C13-F14 -1°	3.0

### CS(=O)(=O)[C@@H](Nc1cccs1)C(=O)O

conformer	shape	relative energy (kJ/mol)
1	C1-S2-C5-N6 -61°; S2-C5-N6-C7 -103°; C5-N6-C7-C8 57°; S2-C5-C12-O13 -132°; C5-C12-O14-H23 -13°; hydrogen bond N6-H···O13 2.08 Å; hydrogen bond O14-H···O3 1.81 Å	0.0
2	C1-S2-C5-N6 -180°; S2-C5-N6-C7 -109°; C5-N6-C7-C8 -103°; S2-C5-C12-O13 59°; C5-C12-O14-H23 0°	10.4
3	C1-S2-C5-N6 162°; S2-C5-N6-C7 -158°; C5-N6-C7-C8 -19°; S2-C5-C12-O13 80°; C5-C12-O14-H23 0°; hydrogen bond N6-H···O3 2.24 Å	10.4
4	C1-S2-C5-N6 71°; S2-C5-N6-C7 -170°; C5-N6-C7-C8 8°; S2-C5-C12-O13 -86°; C5-C12-O14-H23 -177°	11.2
5	C1-S2-C5-N6 -84°; S2-C5-N6-C7 59°; C5-N6-C7-C8 -107°; S2-C5-C12-O13 13°; C5-C12-O14-H23 7°	17.0

### CCc1cc(O)ccc1N(OC#C[N+](=O)[O-])C(F)(F)F

conformer	shape	relative energy (kJ/mol)
1	C1-C2-C3-C4 91°; C4-C5-O6-H27 0°; C8-C9-N10-O11 60°; C9-N10-O11-C12 97°; C9-N10-C17-F18 -56°	0.0
2	C1-C2-C3-C4 -88°; C4-C5-O6-H27 1°; C8-C9-N10-O11 48°; C9-N10-O11-C12 106°; C9-N10-C17-F18 -59°	0.2
3	C1-C2-C3-C4 -86°; C4-C5-O6-H27 1°; C8-C9-N10-O11 48°; C9-N10-O11-C12 104°; C9-N10-C17-F18 -59°	0.3
4	C1-C2-C3-C4 94°; C4-C5-O6-H27 180°; C8-C9-N10-O11 -48°; C9-N10-O11-C12 -115°; C9-N10-C17-F18 59°	0.5
5	C1-C2-C3-C4 92°; C4-C5-O6-H27 179°; C8-C9-N10-O11 61°; C9-N10-O11-C12 106°; C9-N10-C17-F18 -56°	0.6

### CC[N@@]1[C@@H]2[C@H](F)SC[C@@](O)(OC(C)C)[C@@H]21

conformer	shape	relative energy (kJ/mol)
1	C1-C2-N3-C4 -156°; C8-C9-O10-H25 -63°; C8-C9-O11-C12 -65°; C9-O11-C12-C13 125°	0.0
2	C1-C2-N3-C4 -155°; C8-C9-O10-H25 -121°; C8-C9-O11-C12 -172°; C9-O11-C12-C13 106°; hydrogen bond O10-H···N3 2.01 Å	8.4
3	C1-C2-N3-C4 88°; C8-C9-O10-H25 -122°; C8-C9-O11-C12 -175°; C9-O11-C12-C13 -134°; hydrogen bond O10-H···N3 2.00 Å	8.7
4	C1-C2-N3-C4 87°; C8-C9-O10-H25 -123°; C8-C9-O11-C12 -154°; C9-O11-C12-C13 173°; hydrogen bond O10-H···N3 2.01 Å	11.4